## Effects of one substituent (computed, gas phase, 298.15 K, ±0.6 kcal/mol)

### Bond dissociation enthalpy

substituent,molecule,product,bond dissociation enthalpy (kcal/mol)
ethynyl,C#CCC(=O)Nc1cccc(OC)c1,C#CCC(=O)Nc1[c]ccc(OC)c1 + [H],114.3
H,COc1cccc(NC(C)=O)c1,COc1cc[c]c(NC(C)=O)c1 + [H],114.1
acetyl,COc1cccc(NC(=O)CC(C)=O)c1,COc1cc[c]c(NC(=O)CC(C)=O)c1 + [H],114.6
carboxy,COc1cccc(NC(=O)CC(=O)O)c1,COc1cc[c]c(NC(=O)CC(=O)O)c1 + [H],114.5
acetoxy,COc1cccc(NC(=O)COC(C)=O)c1,COc1cc[c]c(NC(=O)COC(C)=O)c1 + [H],114.1
ethyl,CCCC(=O)Nc1cccc(OC)c1,CCCC(=O)Nc1[c]ccc(OC)c1 + [H],114.1
amino,COc1cccc(NC(=O)CN)c1,COc1cc[c]c(NC(=O)CN)c1 + [H],114.3
methoxycarbonyl,COC(=O)CC(=O)Nc1cccc(OC)c1,COC(=O)CC(=O)Nc1[c]ccc(OC)c1 + [H],114.5
hydroxy,COc1cccc(NC(=O)CO)c1,COc1cc[c]c(NC(=O)CO)c1 + [H],114.2
acetamido,COc1cccc(NC(=O)CNC(C)=O)c1,COc1cc[c]c(NC(=O)CNC(C)=O)c1 + [H],114.7
formyl,COc1cccc(NC(=O)CC=O)c1,COc1cc[c]c(NC(=O)CC=O)c1 + [H],114.5
methoxy,COCC(=O)Nc1cccc(OC)c1,COCC(=O)Nc1[c]ccc(OC)c1 + [H],114.3
vinyl,C=CCC(=O)Nc1cccc(OC)c1,C=CCC(=O)Nc1[c]ccc(OC)c1 + [H],114.2
aminomethyl,COc1cccc(NC(=O)CCN)c1,COc1cc[c]c(NC(=O)CCN)c1 + [H],113.3
hydroxymethyl,COc1cccc(NC(=O)CCO)c1,COc1cc[c]c(NC(=O)CCO)c1 + [H],114.2
chloro,COc1cccc(NC(=O)CCl)c1,COc1cc[c]c(NC(=O)CCl)c1 + [H],114.4
isopropyl,COc1cccc(NC(=O)CC(C)C)c1,COc1cc[c]c(NC(=O)CC(C)C)c1 + [H],114.1
trifluoromethyl,COc1cccc(NC(=O)CC(F)(F)F)c1,COc1cc[c]c(NC(=O)CC(F)(F)F)c1 + [H],114.3
dimethylamino,COc1cccc(NC(=O)CN(C)C)c1,COc1cc[c]c(NC(=O)CN(C)C)c1 + [H],114.3
carbamoyl,COc1cccc(NC(=O)CC(N)=O)c1,COc1cc[c]c(NC(=O)CC(N)=O)c1 + [H],114.7

substituent,molecule,product,bond dissociation enthalpy (kcal/mol)
amino,Nc1c[nH]c2cc(Br)ccc12,Nc1c[nH]c2cc(Br)[c]cc12 + [H],114.4
carboxy,O=C(O)c1c[nH]c2cc(Br)ccc12,O=C(O)c1c[nH]c2cc(Br)[c]cc12 + [H],114.3
methoxy,COc1c[nH]c2cc(Br)ccc12,COc1c[nH]c2cc(Br)[c]cc12 + [H],114.5
cyclopropyl,Brc1ccc2c(C3CC3)c[nH]c2c1,Brc1[c]cc2c(C3CC3)c[nH]c2c1 + [H],114.3
ethynyl,C#Cc1c[nH]c2cc(Br)ccc12,C#Cc1c[nH]c2cc(Br)[c]cc12 + [H],114.4
H,Brc1ccc2cc[nH]c2c1,Brc1[c]cc2cc[nH]c2c1 + [H],114.3
acetyl,CC(=O)c1c[nH]c2cc(Br)ccc12,CC(=O)c1c[nH]c2cc(Br)[c]cc12 + [H],114.2
isopropyl,CC(C)c1c[nH]c2cc(Br)ccc12,CC(C)c1c[nH]c2cc(Br)[c]cc12 + [H],114.3
trifluoromethyl,FC(F)(F)c1c[nH]c2cc(Br)ccc12,FC(F)(F)c1c[nH]c2cc(Br)[c]cc12 + [H],114.6
benzyl,Brc1ccc2c(Cc3ccccc3)c[nH]c2c1,Brc1[c]cc2c(Cc3ccccc3)c[nH]c2c1 + [H],114.3
bromo,Brc1ccc2c(Br)c[nH]c2c1,Brc1[c]cc2c(Br)c[nH]c2c1 + [H],114.5
formyl,O=Cc1c[nH]c2cc(Br)ccc12,O=Cc1c[nH]c2cc(Br)[c]cc12 + [H],114.3
cyano,N#Cc1c[nH]c2cc(Br)ccc12,N#Cc1c[nH]c2cc(Br)[c]cc12 + [H],114.6
acetoxy,CC(=O)Oc1c[nH]c2cc(Br)ccc12,CC(=O)Oc1c[nH]c2cc(Br)[c]cc12 + [H],114.5
mercapto,Sc1c[nH]c2cc(Br)ccc12,Sc1c[nH]c2cc(Br)[c]cc12 + [H],114.4
ethyl,CCc1c[nH]c2cc(Br)ccc12,CCc1c[nH]c2cc(Br)[c]cc12 + [H],114.3
nitro,O=[N+]([O-])c1c[nH]c2cc(Br)ccc12,O=[N+]([O-])c1c[nH]c2cc(Br)[c]cc12 + [H],114.5
chloro,Clc1c[nH]c2cc(Br)ccc12,Clc1c[nH]c2cc(Br)[c]cc12 + [H],114.5
methoxycarbonyl,COC(=O)c1c[nH]c2cc(Br)ccc12,COC(=O)c1c[nH]c2cc(Br)[c]cc12 + [H],114.2
methylthio,CSc1c[nH]c2cc(Br)ccc12,CSc1c[nH]c2cc(Br)[c]cc12 + [H],114.3

### Hydration of the carbonyl group with O

substituent,molecule,product,reaction enthalpy (kcal/mol)
ethyl,CCCC(=O)C[Si](C)(C)C,CCCC(O)(O)C[Si](C)(C)C,-1.5
carbamoyl,C[Si](C)(C)CC(=O)CC(N)=O,C[Si](C)(C)CC(O)(O)CC(N)=O,-2.8
4-chlorophenyl,C[Si](C)(C)CC(=O)Cc1ccc(Cl)cc1,C[Si](C)(C)CC(O)(O)Cc1ccc(Cl)cc1,-3.9
2-thienyl,C[Si](C)(C)CC(=O)Cc1cccs1,C[Si](C)(C)CC(O)(O)Cc1cccs1,-4.0
carboxymethyl,C[Si](C)(C)CC(=O)CCC(=O)O,C[Si](C)(C)CC(O)(O)CCC(=O)O,-0.7
H,CC(=O)C[Si](C)(C)C,CC(O)(O)C[Si](C)(C)C,-2.4
cyanomethyl,C[Si](C)(C)CC(=O)CCC#N,C[Si](C)(C)CC(O)(O)CCC#N,-1.5